Reaction thermochemistry, calculated (gas phase, 298.15 K, ±1.5 to 4 kJ/mol)

reaction: type | heat of reaction (kJ/mol) | Gibbs energy of reaction (kJ/mol) | log10 K
- CC(=C=O)C1CCC1 + methane, C ⇌ methylcyclobutane, CC1CCC1 + CC=C=O: exchange of groups with methane | 16 | 8 | -1.4
- CC(=C=O)C1CCC1 + chlorine, ClCl ⇌ CC(=C=O)C1CC(Cl)C1 + hydrogen chloride, Cl: chlorination of a saturated carbon | -133 | -131 | 23.0
- CC(=C=O)C1CCC1 + hydrogen, [H][H] ⇌ CCCCC(C)=C=O: opening of the four-membered ring with hydrogen | -141 | -111 | 19.5
- CC(=C=O)C1CCC1 + methane, C ⇌ ethane, CC + O=C=CC1CCC1: exchange of groups with methane | 12 | 8 | -1.5
- CC(=C=O)C1CCC1 + chlorine, ClCl ⇌ CC(=C=O)C1CCC1Cl + hydrogen chloride, Cl: chlorination of a saturated carbon | -137 | -135 | 23.7
- CC(=C=O)C1CCC1 + hydrogen, [H][H] ⇌ CCC(C)C(C)=C=O: opening of the four-membered ring with hydrogen | -147 | -116 | 20.3
- OC(O)Cl + chlorine, ClCl ⇌ OC(O)(Cl)Cl + hydrogen chloride, Cl: chlorination of a saturated carbon | -110 | -107 | 18.8
- OC(O)Cl + water, O ⇌ OC(O)O + hydrogen chloride, Cl: exchange of chlorine for hydroxyl | -14 | -12 | 2.1
- OC(O)Cl ⇌ O=C(O)Cl + hydrogen, [H][H]: loss of hydrogen from the alcohol | 24 | -10 | 1.8
- C=CC=C(CCl)C(=O)C1CCC1 + methylamine, CN ⇌ C=CC=C(CCl)C(=NC)C1CCC1 + water, O: imine formation with methylamine | 6 | 13 | -2.2
- C=CC=C(CCl)C(=O)C1CCC1 + water, O ⇌ C=CC=C(CCl)C(O)(O)C1CCC1: hydration of the carbonyl group | -11 | 39 | -6.9
- C=CC=C(CCl)C(=O)C1CCC1 + methanol, CO ⇌ C=CC=C(CCl)C(O)(OC)C1CCC1: addition of methanol to the carbonyl group | -20 | 36 | -6.4
- C=CC=C(CCl)C(=O)C1CCC1 + hydrogen, [H][H] ⇌ C=CC=C(CCl)C(=O)C(C)CC: opening of the four-membered ring with hydrogen | -144 | -113 | 19.7
- C=CC=C(CCl)C(=O)C1CCC1 + chlorine, ClCl ⇌ C=CC=C(CCl)C(=O)C1CCC1Cl + hydrogen chloride, Cl: chlorination of a saturated carbon | -135 | -131 | 22.9
- C=CC=C(CCl)C(=O)C1CCC1 + bromine, BrBr ⇌ O=C(C(=CC(Br)CBr)CCl)C1CCC1: addition of bromine to the C=C bond | -102 | -53 | 9.3
- C=CC=C(CCl)C(=O)C1CCC1 + water, O ⇌ O=C(C(=CCCO)CCl)C1CCC1: addition of water to the C=C bond | -24 | 24 | -4.2
- C=CC=C(CCl)C(=O)C1CCC1 + chlorine, ClCl ⇌ C=CC=C(CCl)C(=O)C1(Cl)CCC1 + hydrogen chloride, Cl: chlorination of a saturated carbon | -124 | -119 | 20.9
- O=C=CCc1ccco1 + nitric acid, O[N+](=O)[O-] ⇌ O=C=CCc1ccc([N+](=O)[O-])o1 + water, O: nitration of the aromatic ring with nitric acid | -108 | -102 | 17.9
- O=C=CCc1ccco1 + nitric acid, O[N+](=O)[O-] ⇌ O=C=CCc1cc([N+](=O)[O-])co1 + water, O: nitration of the aromatic ring with nitric acid | -115 | -108 | 19.0
- O=C=CCc1ccco1 + chlorine, ClCl ⇌ O=C=CC(Cl)c1ccco1 + hydrogen chloride, Cl: chlorination of a saturated carbon | -117 | -115 | 20.1
- O=C=CCc1ccco1 + chlorine, ClCl ⇌ O=C=CCc1cc(Cl)co1 + hydrogen chloride, Cl: chlorination of the aromatic ring | -109 | -107 | 18.7
- O=C=CCc1ccco1 + methane, C ⇌ ketene, C=C=O + 2-ethylfuran, CCc1ccco1: exchange of groups with methane | 0 | -5 | 0.9
- O=C=CCc1ccco1 + chlorine, ClCl ⇌ O=C=CCc1ccc(Cl)o1 + hydrogen chloride, Cl: chlorination of the aromatic ring | -111 | -109 | 19.0
- O=C=CCc1ccco1 + methane, C ⇌ CC=C=O + 2-methylfuran, Cc1ccco1: exchange of groups with methane | 6 | -3 | 0.6
- C[N+]([O-])=COc1ccccc1 + chlorine, ClCl ⇌ C[N+]([O-])=COc1ccccc1Cl + hydrogen chloride, Cl: chlorination of the aromatic ring | -116 | -113 | 19.9
- C[N+]([O-])=COc1ccccc1 + nitric acid, O[N+](=O)[O-] ⇌ C[N+]([O-])=COc1ccccc1[N+](=O)[O-] + water, O: nitration of the aromatic ring with nitric acid | -112 | -103 | 18.1
- C[N+]([O-])=COc1ccccc1 + chlorine, ClCl ⇌ C[N+]([O-])=COc1ccc(Cl)cc1 + hydrogen chloride, Cl: chlorination of the aromatic ring | -121 | -119 | 20.9
- C[N+]([O-])=COc1ccccc1 + chlorine, ClCl ⇌ [O-][N+](=COc1ccccc1)CCl + hydrogen chloride, Cl: chlorination of a saturated carbon | -99 | -97 | 17.0
- C[N+]([O-])=COc1ccccc1 + nitric acid, O[N+](=O)[O-] ⇌ C[N+]([O-])=COc1cccc([N+](=O)[O-])c1 + water, O: nitration of the aromatic ring with nitric acid | -129 | -123 | 21.5
- CS(=O)(=O)c1cccc(C(=O)OCF)c1 + nitric acid, O[N+](=O)[O-] ⇌ CS(=O)(=O)c1cc(C(=O)OCF)cc([N+](=O)[O-])c1 + water, O: nitration of the aromatic ring with nitric acid | -111 | -105 | 18.3
- CS(=O)(=O)c1cccc(C(=O)OCF)c1 + chlorine, ClCl ⇌ CS(=O)(=O)c1cc(Cl)cc(C(=O)OCF)c1 + hydrogen chloride, Cl: chlorination of the aromatic ring | -115 | -113 | 19.8
- CS(=O)(=O)c1cccc(C(=O)OCF)c1 + chlorine, ClCl ⇌ CS(=O)(=O)c1cccc(C(=O)OC(F)Cl)c1 + hydrogen chloride, Cl: chlorination of a saturated carbon | -118 | -115 | 20.1
- CS(=O)(=O)c1cccc(C(=O)OCF)c1 + water, O ⇌ CS(=O)(=O)c1cccc(C(=O)O)c1 + OCF: hydrolysis of the C(=O)-O bond | -1 | -7 | 1.2
- CS(=O)(=O)c1cccc(C(=O)OCF)c1 + nitric acid, O[N+](=O)[O-] ⇌ CS(=O)(=O)c1ccc([N+](=O)[O-])c(C(=O)OCF)c1 + water, O: nitration of the aromatic ring with nitric acid | -87 | -80 | 14.0
- CS(=O)(=O)c1cccc(C(=O)OCF)c1 + methane, C ⇌ Cc1cccc(S(C)(=O)=O)c1 + O=COCF: exchange of groups with methane | 38 | 25 | -4.4
- CS(=O)(=O)c1cccc(C(=O)OCF)c1 + chlorine, ClCl ⇌ O=C(OCF)c1cccc(S(=O)(=O)CCl)c1 + hydrogen chloride, Cl: chlorination of a saturated carbon | -96 | -92 | 16.2
- CS(=O)(=O)c1cccc(C(=O)OCF)c1 + chlorine, ClCl ⇌ CS(=O)(=O)c1ccc(Cl)c(C(=O)OCF)c1 + hydrogen chloride, Cl: chlorination of the aromatic ring | -96 | -93 | 16.4